Bond lengths and angles of O=C(O)[C@@H]1C[C@H](c2ccccc2)CC[C@H]1CO, computed (gas phase, atoms numbered as in the SMILES, hydrogens last)

bond,length (Å)
O1=C2,1.209
C2-O3,1.345
C2-C4,1.503
C4-C5,1.526
C5-C6,1.530
C6-C7,1.508
C7:C8,1.397
C8:C9,1.389
C9:C10,1.391
C10:C11,1.389
C11:C12,1.392
C6-C13,1.531
C13-C14,1.524
C14-C15,1.526
C15-C16,1.529
C16-O17,1.416
C15-C4,1.542
C12:C7,1.394
O3-H18,0.966
C4-H19,1.092
C5-H20,1.092
C5-H21,1.092
C6-H22,1.095
C8-H23,1.082
C9-H24,1.081
C10-H25,1.081
C11-H26,1.081
C12-H27,1.083
C13-H28,1.094
C13-H29,1.091
C14-H30,1.093
C14-H31,1.092
C15-H32,1.097
C16-H33,1.090
C16-H34,1.093
O17-H35,0.963

angle,value (degrees)
O1-C2-O3,121.9
O1-C2-C4,124.3
O3-C2-C4,113.7
C2-C4-C5,114.0
C2-C4-C15,109.9
C5-C4-C15,111.1
C4-C5-C6,110.3
C5-C6-C7,112.0
C5-C6-C13,110.0
C7-C6-C13,111.9
C6-C7-C8,121.1
C6-C7-C12,120.5
C8-C7-C12,118.3
C7-C8-C9,120.9